Conformers of C=C[C@H](CF)S/C=C/OC(F)(F)F (calculated, gas phase, atoms numbered as in the SMILES, hydrogens last, ±0.1 kcal/mol)

conformer,shape,energy above the lowest (kcal/mol)
1,C1-C2-C3-C4 -126°; C2-C3-C4-F5 178°; C2-C3-S6-C7 -59°; C3-S6-C7-C8 -124°; C7-C8-O9-C10 -158°,0.00
2,C1-C2-C3-C4 -133°; C2-C3-C4-F5 -61°; C2-C3-S6-C7 -74°; C3-S6-C7-C8 110°; C7-C8-O9-C10 175°,0.01
3,C1-C2-C3-C4 -133°; C2-C3-C4-F5 -60°; C2-C3-S6-C7 -75°; C3-S6-C7-C8 106°; C7-C8-O9-C10 165°,0.02
4,C1-C2-C3-C4 -123°; C2-C3-C4-F5 -61°; C2-C3-S6-C7 52°; C3-S6-C7-C8 -117°; C7-C8-O9-C10 -163°,0.44
5,C1-C2-C3-C4 -129°; C2-C3-C4-F5 177°; C2-C3-S6-C7 -65°; C3-S6-C7-C8 119°; C7-C8-O9-C10 4°,1.34